## Acidities, computed (gas phase, 298.15 K, ±0.5 kcal/mol)

### O=CC1CCCC1C1CC1

ion formed	atom	deprotonation enthalpy (kcal/mol)
O=C[C-]1CCCC1C1CC1	C	361.2

### O=CC1CCCC1CO

ion formed	atom	deprotonation enthalpy (kcal/mol)
O=C[C-]1CCCC1CO	C	350.3